**Calculated geometry (isolated molecules, Å, at the energy minimum)**

19
C6H10BrNO
O 1.0806 -0.0695 -1.8302
C 0.2737 -0.7936 0.3055
H 0.7101 -1.3018 1.1638
H -1.4201 -2.1761 0.3077
H -0.7194 -1.9980 -1.3295
H 0.2280 2.0367 -0.3635
C -0.2411 1.8194 0.5957
H -1.0946 2.4864 0.7165
C -0.9179 -1.5036 -0.3837
H 0.4734 2.0400 1.3886
C 1.3347 -0.3643 -0.6759
H -1.1530 0.1570 1.6234
N 2.5913 -0.2719 -0.1683
H 3.3326 0.0096 -0.7836
Br -3.5241 -0.0805 -0.1242
H 2.8114 -0.5852 0.7562
C -0.7023 0.3833 0.6566
C -1.6161 -0.1442 -0.4540
H -1.4472 0.3562 -1.4011

Structure: C[C@@H]1[C@H](C(N)=O)C[C@H]1Br

14
C3H5NO4S
S 0.4458 -0.4274 -1.2495
O -1.1374 -0.5518 2.9322
O 0.8065 0.1175 3.6445
H -1.2499 -0.8097 0.5020
H -1.5800 0.4872 -2.0230
H -0.1832 0.8282 -3.0788
C -0.5383 0.7945 -2.0508
O 0.1615 -1.6977 -1.8390
C 0.5342 -0.1172 1.3994
H -0.3857 1.7522 -1.5624
N 0.0180 -0.1950 2.7645
O 1.7880 0.0575 -1.1545
C -0.2354 -0.4585 0.3780
H 1.5558 0.2203 1.3373

Structure: CS(=O)(=O)/C=C/[N+](=O)[O-]

14
C3H5NO4S
C -1.8072 -0.0745 -0.6719
C 0.9700 -0.3590 -0.5925
H -2.6059 0.6149 -0.9399
H 1.4125 -0.7854 -1.4815
S -0.3154 0.8221 -0.9339
O -0.2236 1.8727 0.0291
H -1.8669 -0.3570 0.3739
O 1.8325 0.3694 2.5893
H -1.8180 -0.9375 -1.3318
N 0.9853 -0.1115 1.8575
O -0.1926 1.0951 -2.3327
C 1.4848 -0.6506 0.5943
H 2.3497 -1.2785 0.7388
O -0.2053 -0.2202 2.1014

Structure: CS(=O)(=O)/C=C\[N+](=O)[O-]

16
C5H9NS
C -0.3368 -0.1219 -0.5637
C -1.1722 0.0295 0.7035
H -0.6794 0.6930 1.4135
H 0.8343 -1.8334 0.0647
H -0.4491 -1.6503 2.2325
C 1.7917 -0.1033 0.7117
H 0.4339 1.9007 -0.5432
H -1.0825 1.7173 -1.4257
C 1.0023 -0.8179 -0.2924
N 2.3729 0.4834 1.5215
H 1.5852 -0.8800 -1.2109
C -0.1266 1.2427 -1.2083
H -2.1306 0.4804 0.4493
S -1.5885 -1.5244 1.5436
H 0.4271 1.1539 -2.1425
H -0.8816 -0.7696 -1.2537

Structure: C[C@H](CS)CC#N